**Electron affinities of radicals, calculated (isolated molecules, 298.15 K, machine-learned potential, ±0.5 kcal/mol)**

radical,anion,electron affinity (kcal/mol)
[S]c1ccc(Br)s1,[S-]c1ccc(Br)s1,58.1
O=C([CH]P(=O)(O)O)OCCl,O=C([CH-]P(=O)(O)O)OCCl,81.4
[O]P(=O)(O)CC(=O)OCCl,O=C(CP(=O)([O-])O)OCCl,108.3